Computed bond strengths (isolated molecules, 298.15 K, ±0.5 kcal/mol):

**COc1nc(Cl)co1**

bond	radicals formed	bond dissociation enthalpy (kcal/mol)
C-H	COc1nc(Cl)[c]o1 + hydrogen atom, [H]	123.7
C-O	methoxy radical, C[O] + Clc1co[c]n1	113.9
C-Cl	COc1n[c]co1 + chlorine atom, [Cl]	100.5
C-H	[CH2]Oc1nc(Cl)co1 + hydrogen atom, [H]	100.3
C-O	methyl radical, [CH3] + [O]c1nc(Cl)co1	55.7

**CC(=O)OCOC(=N)Cc1ccc(N)cc1**

bond	radicals formed	bond dissociation enthalpy (kcal/mol)
C-H	CC(=O)OCOC(=N)Cc1c[c]c(N)cc1 + hydrogen atom, [H]	113.3
C-H	CC(=O)OCOC(=N)Cc1[c]cc(N)cc1 + hydrogen atom, [H]	112.7
C-N	CC(=O)OCOC(=N)Cc1cc[c]cc1 + amino radical, [NH2]	104.6
C-H	CC(=O)O[CH]OC(=N)Cc1ccc(N)cc1 + hydrogen atom, [H]	100.2
C-C	[CH2]C(=N)OCOC(C)=O + Nc1cc[c]cc1	99.1
C-H	[CH2]C(=O)OCOC(=N)Cc1ccc(N)cc1 + hydrogen atom, [H]	98.6
N-H	CC(=O)OCOC(=[N])Cc1ccc(N)cc1 + hydrogen atom, [H]	98.0
C-O	CC(=O)OC[O] + N=[C]Cc1ccc(N)cc1	96.7
C-O	acetyl radical, C[C]=O + N=C(Cc1ccc(N)cc1)OC[O]	96.1
C-C	methyl radical, [CH3] + N=C(Cc1ccc(N)cc1)OCO[C]=O	94.1
N-H	CC(=O)OCOC(=N)Cc1ccc([NH])cc1 + hydrogen atom, [H]	91.3
C-O	CC([O])=O + [CH2]OC(=N)Cc1ccc(N)cc1	89.6
C-H	CC(=O)OCOC(=N)[CH]c1ccc(N)cc1 + hydrogen atom, [H]	85.9
C-C	CC(=O)OCO[C]=N + [CH2]c1ccc(N)cc1	83.4
C-O	[CH2]OC(C)=O + N=C([O])Cc1ccc(N)cc1	82.8

**Sc1cc(C2CC2)ncn1**

bond	radicals formed	bond dissociation enthalpy (kcal/mol)
C-H	Sc1[c]c(C2CC2)ncn1 + hydrogen atom, [H]	114.4
C-C	Sc1c[c]ncn1 + [CH]1CC1	112.3
C-H	Sc1cc(C2[CH]C2)ncn1 + hydrogen atom, [H]	110.9
C-H	Sc1cc(C2CC2)n[c]n1 + hydrogen atom, [H]	108.4
C-H	Sc1cc([C]2CC2)ncn1 + hydrogen atom, [H]	102.6
S-H	[S]c1cc(C2CC2)ncn1 + hydrogen atom, [H]	89.1
C-S	sulfanyl radical, [SH] + [c]1cc(C2CC2)ncn1	85.5

**CS(=O)(=O)CC(N)CC(F)(F)F**

bond	radicals formed	bond dissociation enthalpy (kcal/mol)
C-F	CS(=O)(=O)CC(N)C[C](F)F + fluorine atom, [F]	126.6
C-H	[CH2]S(=O)(=O)CC(N)CC(F)(F)F + hydrogen atom, [H]	104.9
N-H	CS(=O)(=O)CC([NH])CC(F)(F)F + hydrogen atom, [H]	102.3
C-H	CS(=O)(=O)CC(N)[CH]C(F)(F)F + hydrogen atom, [H]	101.7
C-H	CS(=O)(=O)[CH]C(N)CC(F)(F)F + hydrogen atom, [H]	101.6
C-C	[CH2]C(N)CS(C)(=O)=O + F[C](F)F	100.8
C-H	CS(=O)(=O)C[C](N)CC(F)(F)F + hydrogen atom, [H]	86.5
C-C	[CH2]S(C)(=O)=O + N[CH]CC(F)(F)F	84.4
C-N	CS(=O)(=O)C[CH]CC(F)(F)F + amino radical, [NH2]	84.2
C-C	CS(=O)(=O)C[CH]N + [CH2]C(F)(F)F	80.7
C-S	methyl radical, [CH3] + NC(C[S](=O)=O)CC(F)(F)F	72.3
C-S	C[S](=O)=O + [CH2]C(N)CC(F)(F)F	72.1

**O=Cc1ccnc([N+](=O)[O-])n1**

bond	radicals formed	bond dissociation enthalpy (kcal/mol)
C-H	O=Cc1[c]cnc([N+](=O)[O-])n1 + hydrogen atom, [H]	117.6
C-H	O=Cc1c[c]nc([N+](=O)[O-])n1 + hydrogen atom, [H]	108.9
C-H	O=[C]c1ccnc([N+](=O)[O-])n1 + hydrogen atom, [H]	94.7
C-C	formyl radical, [CH]=O + O=[N+]([O-])c1n[c]ccn1	92.1
C-N	O=Cc1ccn[c]n1 + O=[N+][O-]	62.8

**C[Si](C)(C)c1nsnc1NC1CCC2NCCCCC2S1**

bond	radicals formed	bond dissociation enthalpy (kcal/mol)
C-Si	C[Si](C)C + [c]1nsnc1NC1CCC2NCCCCC2S1	106.5
C-N	C[Si](C)(C)c1[c]nsn1 + [NH]C1CCC2NCCCCC2S1	103.5
C-H	[CH2][Si](C)(C)c1nsnc1NC1CCC2NCCCCC2S1 + hydrogen atom, [H]	99.8
C-H	C[Si](C)(C)c1nsnc1NC1[CH]CC2NCCCCC2S1 + hydrogen atom, [H]	98.5
C-H	C[Si](C)(C)c1nsnc1NC1C[CH]C2NCCCCC2S1 + hydrogen atom, [H]	98.0
C-H	C[Si](C)(C)c1nsnc1NC1CCC2NCC[CH]CC2S1 + hydrogen atom, [H]	97.9
C-H	C[Si](C)(C)c1nsnc1NC1CCC2NC[CH]CCC2S1 + hydrogen atom, [H]	96.6
C-H	C[Si](C)(C)c1nsnc1NC1CCC2NCCC[CH]C2S1 + hydrogen atom, [H]	95.2
C-Si	methyl radical, [CH3] + C[Si](C)c1nsnc1NC1CCC2NCCCCC2S1	94.4
N-H	C[Si](C)(C)c1nsnc1NC1CCC2[N]CCCCC2S1 + hydrogen atom, [H]	93.5
C-H	C[Si](C)(C)c1nsnc1NC1CCC2N[CH]CCCC2S1 + hydrogen atom, [H]	92.8
C-H	C[Si](C)(C)c1nsnc1NC1CC[C]2NCCCCC2S1 + hydrogen atom, [H]	92.8
C-H	C[Si](C)(C)c1nsnc1N[C]1CCC2NCCCCC2S1 + hydrogen atom, [H]	91.4
C-H	C[Si](C)(C)c1nsnc1NC1CCC2NCCCC[C]2S1 + hydrogen atom, [H]	90.4
N-H	C[Si](C)(C)c1nsnc1[N]C1CCC2NCCCCC2S1 + hydrogen atom, [H]	87.6
C-N	C[Si](C)(C)c1nsnc1[NH] + [CH]1CCC2NCCCCC2S1	68.8

**NC(O)(CC(F)F)C1CCC1**

bond	radicals formed	bond dissociation enthalpy (kcal/mol)
C-F	NC(O)(C[CH]F)C1CCC1 + fluorine atom, [F]	120.0
O-H	NC([O])(CC(F)F)C1CCC1 + hydrogen atom, [H]	103.7
N-H	[NH]C(O)(CC(F)F)C1CCC1 + hydrogen atom, [H]	102.5
C-H	NC(O)([CH]C(F)F)C1CCC1 + hydrogen atom, [H]	101.0
C-H	NC(O)(C[C](F)F)C1CCC1 + hydrogen atom, [H]	100.8
C-H	NC(O)(CC(F)F)C1C[CH]C1 + hydrogen atom, [H]	100.2
C-H	NC(O)(CC(F)F)[C]1CCC1 + hydrogen atom, [H]	99.6
C-H	NC(O)(CC(F)F)C1[CH]CC1 + hydrogen atom, [H]	99.1
C-C	[CH2]C(N)(O)C1CCC1 + F[CH]F	95.7
C-O	N[C](CC(F)F)C1CCC1 + hydroxyl radical, [OH]	92.9
C-C	N[C](O)C1CCC1 + [CH2]C(F)F	87.3
C-N	amino radical, [NH2] + O[C](CC(F)F)C1CCC1	85.9
C-C	N[C](O)CC(F)F + [CH]1CCC1	85.7

**CSCC#CCCO**

bond	radicals formed	bond dissociation enthalpy (kcal/mol)
C-C	[C]#CCSC + [CH2]CO	126.5
C-C	[CH2]SC + [C]#CCCO	116.3
O-H	CSCC#CCC[O] + hydrogen atom, [H]	106.4
C-O	[CH2]CC#CCSC + hydroxyl radical, [OH]	96.6
C-H	CSCC#CC[CH]O + hydrogen atom, [H]	95.6
C-H	[CH2]SCC#CCCO + hydrogen atom, [H]	94.1
C-H	CSCC#C[CH]CO + hydrogen atom, [H]	90.0
C-H	CS[CH]C#CCCO + hydrogen atom, [H]	82.9
C-C	[CH2]C#CCSC + [CH2]O	76.8
C-S	methyl radical, [CH3] + OCCC#CC[S]	75.3
C-S	C[S] + [CH2]C#CCCO	61.5